Computed conformers (gas phase, atoms numbered as in the SMILES, hydrogens last, ±0.1 kcal/mol):

CCCSC(=O)Cc1ccc(C)cc1

conformer: shape | ΔE (kcal/mol)
1: C1-C2-C3-S4 65°; C2-C3-S4-C5 -96°; C3-S4-C5-O6 -8°; S4-C5-C7-C8 -90°; C5-C7-C8-C9 -74° | 0.00
2: C1-C2-C3-S4 65°; C2-C3-S4-C5 80°; C3-S4-C5-O6 4°; S4-C5-C7-C8 94°; C5-C7-C8-C9 -107° | 0.17
3: C1-C2-C3-S4 -64°; C2-C3-S4-C5 -78°; C3-S4-C5-O6 -5°; S4-C5-C7-C8 -89°; C5-C7-C8-C9 -73° | 0.22
4: C1-C2-C3-S4 -179°; C2-C3-S4-C5 83°; C3-S4-C5-O6 -1°; S4-C5-C7-C8 -94°; C5-C7-C8-C9 -72° | 0.31
5: C1-C2-C3-S4 66°; C2-C3-S4-C5 85°; C3-S4-C5-O6 -1°; S4-C5-C7-C8 -95°; C5-C7-C8-C9 105° | 0.49

C[Si](C)(C)c1nc(OCc2ncnc(C(=O)O)n2)ns1

1: C1-Si2-C5-N6 -169°; N6-C7-O8-C9 157°; C7-O8-C9-C10 -66°; O8-C9-C10-N11 -179°; N13-C14-C15-O16 0°; hydrogen bond O17-H···N18 1.99 Å | 0.00
2: C1-Si2-C5-N6 -61°; N6-C7-O8-C9 -5°; C7-O8-C9-C10 -65°; O8-C9-C10-N11 171°; N13-C14-C15-O16 -1°; hydrogen bond O17-H···N18 1.99 Å | 0.88
3: C1-Si2-C5-N6 -179°; N6-C7-O8-C9 0°; C7-O8-C9-C10 -62°; O8-C9-C10-N11 -26°; N13-C14-C15-O16 0°; hydrogen bond O17-H···N18 1.99 Å | 2.05

O=C(/C=C(\O)Br)Cc1ccc(C(F)(F)F)cc1

1: O1-C2-C3-C4 0°; C3-C4-O5-H19 0°; O1-C2-C7-C8 -97°; C2-C7-C8-C9 -115°; C10-C11-C12-F13 -13°; hydrogen bond O5-H···O1 1.59 Å | 0.00
2: O1-C2-C3-C4 1°; C3-C4-O5-H19 0°; O1-C2-C7-C8 118°; C2-C7-C8-C9 -65°; C10-C11-C12-F13 30°; hydrogen bond O5-H···O1 1.60 Å | 0.07
3: O1-C2-C3-C4 -1°; C3-C4-O5-H19 0°; O1-C2-C7-C8 92°; C2-C7-C8-C9 -72°; C10-C11-C12-F13 11°; hydrogen bond O5-H···O1 1.59 Å | 0.08
4: O1-C2-C3-C4 0°; C3-C4-O5-H19 0°; O1-C2-C7-C8 25°; C2-C7-C8-C9 105°; C10-C11-C12-F13 82°; hydrogen bond O5-H···O1 1.59 Å | 0.76
5: O1-C2-C3-C4 0°; C3-C4-O5-H19 0°; O1-C2-C7-C8 5°; C2-C7-C8-C9 -89°; C10-C11-C12-F13 -34°; hydrogen bond O5-H···O1 1.60 Å | 0.83

CC(C)c1ccccc1C(=O)[C@H]1CCCC[C@H]1B(O)O

1: C1-C2-C4-C5 -106°; C8-C9-C10-O11 -143°; C9-C10-C12-C13 127°; C16-C17-B18-O19 -40°; C17-B18-O19-H42 -177°; C10 on C12 equatorial; B18 on C17 axial; hydrogen bond O20-H···O11 1.76 Å | 0.00
2: C1-C2-C4-C5 -63°; C8-C9-C10-O11 -55°; C9-C10-C12-C13 145°; C16-C17-B18-O19 -45°; C17-B18-O19-H42 1°; C10 on C12 equatorial; B18 on C17 axial; hydrogen bond O20-H···O11 1.83 Å | 3.36
3: C1-C2-C4-C5 -47°; C8-C9-C10-O11 -132°; C9-C10-C12-C13 59°; C16-C17-B18-O19 -13°; C17-B18-O19-H42 -178° | 8.03
4: C1-C2-C4-C5 -77°; C8-C9-C10-O11 135°; C9-C10-C12-C13 -175°; C16-C17-B18-O19 159°; C17-B18-O19-H42 177° | 10.86